Distorted molecules, computed positions (Å) and forces (eV/Å, ±0.009). Atoms in the order of the SMILES, hydrogens last

**C=CC[C@@H](OC(C)=O)[C@@H]1CO1**

Energy above the relaxed shape: 2.115 eV

{"atoms": ["C", "C", "C", "C", "O", "C", "C", "O", "C", "C", "O", "H", "H", "H", "H", "H", "H", "H", "H", "H", "H", "H", "H"],
 "positions": [[-0.105, 2.687, -2.356], [0.523, 1.733, -1.546], [0.446, 1.616, -0.078], [-0.225, 0.264, 0.352], [0.802, -0.715, -0.172], [0.187, -2.0, -0.271], [1.238, -2.957, -0.64], [-0.998, -2.217, -0.216], [-0.422, 0.244, 1.671], [-1.543, -0.412, 2.333], [-1.539, 1.077, 2.315], [-0.698, 3.417, -1.761], [0.06, 2.742, -3.465], [1.197, 1.019, -2.099], [-0.195, 2.451, 0.334], [1.431, 1.699, 0.434], [-1.22, 0.141, -0.208], [0.825, -3.819, -0.875], [1.812, -2.542, -1.501], [1.918, -3.052, 0.138], [0.527, 0.392, 2.425], [-1.543, -0.822, 3.36], [-2.271, -0.823, 1.743]],
 "forces": [[1.083, -1.367, 2.249], [0.289, 1.107, -3.615], [-1.271, 0.61, 1.049], [1.297, 1.826, -8.514], [-3.276, -1.207, 1.602], [0.352, 1.646, -0.87], [1.5, 3.673, -0.982], [0.821, 0.39, 0.449], [0.829, 0.128, 10.736], [0.793, 1.737, 2.297], [1.077, -2.042, -1.637], [0.241, -0.301, -1.145], [-0.369, -0.032, 1.44], [-0.763, 0.591, 0.814], [0.596, -0.813, -0.381], [-0.529, -0.211, -0.49], [1.555, 0.029, 0.597], [-1.763, -4.074, -1.095], [-0.487, -0.297, 0.572], [1.232, -0.246, 1.468], [-2.073, -0.491, -2.276], [0.556, 0.247, -0.707], [-1.689, -0.905, -1.564]]}

**C=C[C@@H](O/C=C\CN)C(=O)OC**

Energy above the relaxed shape: 0.444 eV

{"atoms": ["C", "C", "C", "O", "C", "C", "C", "N", "C", "O", "O", "C", "H", "H", "H", "H", "H", "H", "H", "H", "H", "H", "H", "H", "H"],
 "positions": [[1.051, 1.697, -2.587], [1.349, 1.688, -1.285], [0.472, 1.282, -0.185], [-0.748, 0.849, -0.699], [-1.765, 0.716, 0.289], [-2.576, -0.281, 0.28], [-2.533, -1.459, -0.645], [-1.99, -2.641, 0.017], [1.114, 0.153, 0.579], [0.801, -0.986, 0.606], [2.226, 0.601, 1.263], [2.954, -0.377, 1.951], [1.674, 2.048, -3.321], [0.023, 1.39, -2.92], [2.335, 2.085, -0.977], [0.378, 2.125, 0.562], [-1.794, 1.546, 1.006], [-3.358, -0.255, 1.044], [-1.9, -1.216, -1.509], [-3.513, -1.75, -0.994], [-1.025, -2.419, 0.318], [-2.499, -2.947, 0.814], [3.76, 0.185, 2.449], [3.351, -1.122, 1.257], [2.315, -0.918, 2.691]],
 "forces": [[-3.205, -1.121, 1.487], [1.835, 1.168, -1.019], [-0.744, 0.236, 0.944], [-1.313, 0.106, 0.928], [2.765, 2.461, -0.711], [-2.402, -1.711, 0.242], [0.387, -0.164, 0.293], [1.941, 0.105, -0.647], [2.17, 0.684, 1.08], [-0.819, -1.287, -0.206], [-1.377, 0.797, -0.958], [0.183, -0.774, 0.922], [1.614, 0.721, -1.362], [1.206, 0.196, 0.403], [-0.638, -0.433, -0.086], [-0.125, -0.56, -0.711], [0.034, -0.355, -0.282], [0.225, -0.123, -0.227], [-0.228, -0.206, 0.254], [-0.354, 0.321, -0.2], [-0.887, -0.308, -0.14], [-0.534, 0.074, 0.544], [-0.325, -0.49, -0.153], [0.062, 0.133, 0.114], [0.529, 0.529, -0.508]]}

**O=C(O)c1ccc(CF)[nH]1**

Energy above the relaxed shape: 3.478 eV

{"atoms": ["O", "C", "O", "C", "C", "C", "C", "C", "F", "N", "H", "H", "H", "H", "H", "H"],
 "positions": [[-1.829, 0.781, -2.239], [-0.789, -0.032, -2.236], [-0.483, -0.885, -3.385], [-0.161, -0.245, -0.998], [0.814, -0.995, -0.598], [1.298, -0.814, 0.757], [0.361, 0.271, 1.226], [0.337, 0.837, 2.455], [-0.932, 0.494, 3.155], [-0.388, 0.493, 0.226], [-1.165, -0.653, -3.899], [1.213, -1.91, -1.249], [1.896, -1.289, 1.384], [0.275, 1.893, 2.277], [1.044, 0.432, 3.039], [-1.244, 1.085, 0.169]],
 "forces": [[4.7, -3.374, -0.834], [-5.751, 1.757, -1.683], [3.417, 1.135, 6.336], [-0.728, 2.658, 2.884], [6.899, -7.472, 0.315], [-6.168, 4.694, -3.165], [4.541, -6.912, -3.844], [-4.746, 2.431, 2.484], [1.361, 0.478, -0.852], [-5.888, 3.29, -5.317], [-4.009, 1.24, -3.487], [-0.679, 2.367, 1.298], [2.813, -2.191, 2.057], [0.388, 0.793, 1.02], [2.704, -0.609, 2.234], [1.148, -0.286, 0.553]]}

**CO/C(CO)=N/Cc1ccccc1**

Energy above the relaxed shape: 5.457 eV

{"atoms": ["C", "O", "C", "C", "O", "N", "C", "C", "C", "C", "C", "C", "C", "H", "H", "H", "H", "H", "H", "H", "H", "H", "H", "H", "H", "H"],
 "positions": [[1.358, 1.804, -2.95], [1.777, 1.278, -1.692], [1.425, 0.324, -1.142], [2.088, -0.073, 0.217], [3.478, 0.289, 0.136], [0.422, -0.244, -1.691], [-0.394, -1.33, -0.863], [-1.057, -0.833, 0.242], [-1.804, 0.321, 0.488], [-2.594, 0.683, 1.468], [-2.433, -0.115, 2.77], [-1.434, -1.221, 2.705], [-0.862, -1.712, 1.454], [1.972, 2.727, -3.301], [1.293, 1.02, -3.591], [0.338, 2.23, -2.642], [1.557, 0.455, 0.926], [2.057, -1.037, 0.462], [3.422, 1.204, -0.314], [-1.053, -1.818, -1.558], [0.406, -1.947, -0.598], [-1.998, 0.675, -0.536], [-3.162, 1.471, 1.492], [-2.962, 0.205, 3.621], [-1.482, -1.811, 3.478], [-0.17, -2.598, 1.564]],
 "forces": [[-1.803, 3.923, 2.652], [8.427, 11.993, -4.493], [-5.782, -10.797, 5.168], [1.708, 3.681, -3.586], [-0.916, 2.361, -0.769], [-3.409, -2.445, 0.824], [3.337, 1.809, -5.279], [-0.297, -2.062, 8.633], [0.762, -1.351, -6.578], [2.468, -5.573, 6.965], [2.876, -0.321, -5.108], [-2.885, 3.825, -5.254], [-0.649, 2.997, 0.84], [-0.473, -2.115, 1.004], [-0.308, -1.879, -2.174], [1.056, -0.732, -1.294], [-0.918, 1.379, 1.916], [-0.352, -3.953, 0.416], [0.595, -2.137, 1.095], [-0.102, -0.181, -0.515], [0.557, -1.726, 0.668], [0.047, 1.272, 0.504], [-3.158, 4.159, -0.267], [-0.36, -0.072, 1.047], [0.553, -3.102, 4.283], [-0.973, 1.047, -0.698]]}